Enthalpies of isomers (computed, gas phase, 298.15 K, from a machine-learned potential, ±0.009 eV):

**C12H16F3N3O2S**

isomer                                                   relative enthalpy (eV)
CN(C)[C@@H]1[C@@H](S)Cc2nc(C(F)F)[nH]c2C[C@@]1(F)C(=O)O  0.000
CN(C)[C@@H]1[C@@H](S)Cc2nc(C(F)F)[nH]c2C[C@]1(F)C(=O)O   0.096
CN(C)[C@@H]1[C@H](S)Cc2nc(C(F)F)[nH]c2C[C@]1(F)C(=O)O    0.149
CN(C)[C@@H]1[C@H](S)Cc2nc(C(F)F)[nH]c2C[C@@]1(F)C(=O)O   0.181

**C5H9NO4**

isomer                             relative enthalpy (eV)
CO[C@@H]1CO[C@@H]([N+](=O)[O-])C1  0.000
CO[C@@H]1CO[C@H]([N+](=O)[O-])C1   0.001

**C8H17NO2Si**

isomer                                      relative enthalpy (eV)
C[Si](C)(C)[C@@H]1CC[C@H]([N+](=O)[O-])C1   0.000
C[Si](C)(C)[C@@H]1CC[C@@H]([N+](=O)[O-])C1  0.004

**C7H12ClNO2**

isomer                         relative enthalpy (eV)
COC(=O)[C@@H]1CCC[C@@H](Cl)N1  0.000
COC(=O)[C@@H]1CCC[C@H](Cl)N1   0.189